Distorted molecules, calculated positions (Å), displacements from the relaxed shape (Å), forces (kcal/mol/Å, ±0.2) and work on the way back, half of force times distance (kcal/mol). Atoms in the order of the SMILES, hydrogens last

C=CCCN(C)C(=O)CS(C)(=O)=O:

atom x y z dx dy dz Fx Fy Fz work
C1 -0.982 0.916 -2.200 0.041 -0.030 -0.061 -132.2 36.3 64.3 5.2
C2 -2.001 0.242 -1.582 -0.144 0.096 -0.103 69.2 -49.3 49.5 9.9
C3 -1.814 -1.273 -1.263 -0.106 0.069 0.144 75.9 51.2 -144.4 12.7
C4 -1.473 -1.746 0.057 -0.058 0.087 0.045 19.3 -94.6 28.3 4.0
N5 -0.178 -1.318 0.653 -0.052 0.048 0.152 28.5 -67.2 -63.4 7.2
C6 1.026 -2.027 0.171 -0.047 -0.016 0.188 45.6 -1.4 -100.2 10.5
C7 -0.140 -0.114 1.268 -0.039 0.167 -0.037 332.4 -206.6 -75.0 22.3
O8 -1.070 0.264 1.638 0.036 -0.047 -0.043 -352.6 214.3 143.5 14.5
C9 1.287 0.299 1.810 0.031 0.076 0.048 -101.7 69.1 49.5 -2.2
S10 1.911 1.467 0.756 0.018 -0.065 0.029 12.8 45.4 -119.7 3.1
C11 0.743 2.818 0.683 0.100 0.047 -0.091 -84.9 -131.2 -11.8 6.8
O12 3.088 1.927 1.377 0.021 -0.108 0.000 41.2 16.9 21.2 0.5
O13 2.040 0.946 -0.641 0.056 -0.084 -0.026 -14.2 11.1 68.7 1.8
H14 -0.275 0.435 -2.730 -0.109 -0.120 -0.059 54.9 -24.2 -38.3 0.4
H15 -1.267 1.965 -2.147 -0.100 -0.052 0.010 30.0 6.4 -17.5 1.8
H16 -2.644 0.592 -0.777 0.044 0.018 0.152 -9.1 27.8 -18.5 1.4
H17 -2.654 -1.698 -1.715 -0.024 0.127 0.025 -34.4 -33.3 0.0 1.7
H18 -0.895 -1.593 -2.171 0.019 0.072 -0.088 -53.7 12.0 64.9 2.9
H19 -2.296 -1.620 0.757 -0.120 -0.144 0.057 4.2 5.1 4.8 0.5
H20 -1.400 -2.958 -0.152 0.006 -0.034 -0.187 0.2 66.3 25.9 3.5
H21 1.720 -2.501 0.901 0.082 -0.005 0.121 -22.8 11.7 1.3 0.9
H22 0.794 -2.954 -0.661 0.033 -0.174 0.056 3.7 63.8 56.9 3.9
H23 1.747 -1.243 -0.503 0.036 0.061 0.040 -45.9 -49.6 42.3 1.5
H24 1.230 0.718 2.921 0.083 0.081 0.160 -6.7 -12.2 -57.8 5.4
H25 2.100 -0.274 1.828 0.048 0.245 0.071 62.4 -80.3 -3.0 8.4
H26 0.589 3.024 1.676 0.058 -0.095 -0.121 -12.0 21.6 55.6 4.7
H27 0.971 3.632 0.134 -0.040 0.063 0.001 28.1 50.1 -45.5 -1.0
H28 -0.299 2.262 0.296 -0.013 -0.094 -0.100 61.9 40.9 18.6 3.3

Sum of the work: 135.5 kcal/mol. Energy above the relaxed shape: 138.8 kcal/mol

C=C[C@@H](C)N/C=C\CO:

atom x y z dx dy dz Fx Fy Fz work
C1 1.093 2.034 0.092 0.016 -0.032 0.036 108.0 30.2 -124.7 1.9
C2 0.246 1.896 0.981 0.046 -0.008 -0.063 -113.4 -7.2 153.8 7.4
C3 -0.592 0.694 1.289 0.067 0.014 0.039 -46.6 -22.5 -134.4 4.3
C4 -2.095 0.993 1.180 0.040 -0.061 -0.015 29.5 58.8 18.2 1.3
N5 -0.398 -0.449 0.223 0.005 -0.057 -0.092 9.8 46.7 124.3 7.0
C6 0.748 -1.130 0.354 0.007 0.017 -0.064 7.1 -5.9 86.3 2.8
C7 1.373 -1.792 -0.562 0.020 -0.003 0.031 24.7 -48.8 -79.8 0.9
C8 0.929 -1.731 -1.988 0.018 -0.081 0.029 15.3 54.5 -35.3 2.6
O9 -0.440 -1.911 -2.294 0.051 -0.035 -0.091 -28.9 -46.9 39.6 1.7
H10 1.304 1.306 -0.678 0.050 0.016 -0.004 -1.1 -7.4 3.4 0.1
H11 1.640 2.961 -0.048 -0.007 -0.018 -0.012 -1.5 -1.0 4.4 0.0
H12 0.038 2.684 1.754 -0.019 -0.014 -0.015 9.6 -10.2 -20.5 -0.1
H13 -0.450 0.255 2.191 -0.008 -0.031 -0.057 22.5 -26.2 63.4 1.5
H14 -2.351 1.794 1.873 0.003 -0.067 -0.020 2.6 5.4 4.3 0.2
H15 -2.415 1.376 0.240 -0.020 -0.022 0.046 3.4 2.3 -23.5 0.6
H16 -2.723 0.228 1.451 0.031 0.034 0.008 -24.2 -52.0 11.7 1.2
H17 -0.791 -0.287 -0.621 -0.017 -0.002 -0.004 -27.0 12.2 -72.5 -0.4
H18 1.099 -1.246 1.423 -0.022 -0.009 -0.006 -9.3 9.0 -28.5 -0.1
H19 2.202 -2.470 -0.452 0.002 -0.053 -0.087 3.4 3.9 19.2 0.9
H20 1.547 -2.348 -2.663 0.058 -0.030 -0.004 -3.6 2.5 10.8 0.2
H21 1.022 -0.655 -2.351 -0.047 -0.024 0.029 12.6 -23.5 6.7 -0.1
H22 -0.753 -2.638 -1.683 -0.039 0.031 0.026 7.2 26.0 -26.9 0.1

Sum of the work: 34.1 kcal/mol. Energy above the relaxed shape: 33.5 kcal/mol

C#CC/C=C/c1ccc(C#N)cc1:

atom x y z dx dy dz Fx Fy Fz work
C1 3.611 0.089 2.679 -0.114 0.083 -0.011 178.5 -215.8 96.5 19.7
C2 2.967 0.890 2.189 -0.061 -0.008 -0.088 -118.0 154.1 -29.4 -4.3
C3 2.048 2.033 1.932 -0.133 0.059 0.160 109.4 -40.1 -99.7 16.4
C4 1.077 1.450 0.993 0.039 -0.068 0.085 -80.8 199.7 -13.6 8.9
C5 0.940 0.265 0.645 0.166 0.019 0.047 -150.8 -73.0 -104.6 15.7
C6 -0.417 -0.287 -0.280 -0.082 -0.070 -0.038 58.1 212.7 106.4 11.8
C7 -1.555 0.663 -0.474 -0.144 0.061 0.129 67.8 -132.9 -66.3 13.2
C8 -2.421 0.031 -1.451 0.009 -0.094 -0.041 -73.6 291.9 94.9 16.0
C9 -2.291 -1.182 -1.718 0.104 0.013 0.152 -123.1 -191.1 -139.8 18.3
C10 -3.483 -1.847 -2.702 -0.034 -0.158 0.005 51.1 45.6 45.5 4.4
N11 -4.360 -2.057 -3.434 -0.060 0.028 -0.049 6.9 -5.4 5.7 0.4
C12 -1.283 -1.988 -1.438 0.055 0.041 0.071 35.1 -127.5 -42.5 3.2
C13 -0.202 -1.446 -0.792 0.123 0.092 -0.093 -22.6 -129.7 -9.3 6.9
H14 4.369 -0.807 3.013 0.025 -0.033 -0.047 -59.7 69.9 -24.0 1.3
H15 1.798 2.586 2.759 0.014 0.045 0.142 -23.5 22.1 41.4 -3.3
H16 2.836 2.634 1.294 0.038 -0.043 0.087 -44.0 -3.0 23.6 -0.3
H17 0.235 2.278 0.450 -0.179 -0.039 -0.077 61.6 -49.6 40.5 6.1
H18 1.387 -0.498 1.066 -0.051 0.026 0.091 59.7 -85.0 40.0 0.8
H19 -1.276 1.668 -0.368 0.187 0.050 -0.126 -17.4 29.2 10.8 1.6
H20 -3.354 0.773 -1.687 -0.096 0.010 -0.004 49.9 -56.6 -2.3 2.7
H21 -1.316 -3.146 -1.851 0.000 -0.096 0.009 4.5 74.9 29.7 3.5
H22 0.418 -2.214 -0.371 -0.078 -0.028 0.049 30.9 9.8 -3.6 1.4

Sum of the work: 144.5 kcal/mol. Energy above the relaxed shape: 157.5 kcal/mol